Bond dissociation enthalpy by substituent (computed, gas phase, 298.15 K, ±0.5 kcal/mol)

substituent      molecule            product                      bond dissociation enthalpy (kcal/mol)
dimethylamino    CN(C)CC#CCO         [C]#CCN(C)C + [CH2]O         118.3
amino            NCC#CCO             [C]#CCN + [CH2]O             118.8
ethyl            CCCC#CCO            [C]#CCCC + [CH2]O            119.1
aminomethyl      NCCC#CCO            [C]#CCCN + [CH2]O            119.1
methyl           CCC#CCO             [C]#CCC + [CH2]O             119.1
phenyl           OCC#CCc1ccccc1      [CH2]O + [C]#CCc1ccccc1      119.1
isopropyl        CC(C)CC#CCO         [C]#CCC(C)C + [CH2]O         119.1
H                CC#CCO              [C]#CC + [CH2]O              119.1
hydroxymethyl    OCC#CCCO            [CH2]O + [C]#CCCO            119.2
cyclopropyl      OCC#CCC1CC1         [CH2]O + [C]#CCC1CC1         119.2
tert-butyl       CC(C)(C)CC#CCO      [C]#CCC(C)(C)C + [CH2]O      119.3
methoxy          COCC#CCO            [C]#CCOC + [CH2]O            119.3
hydroxy          OCC#CCO             [CH2]O + [C]#CCO             119.4
vinyl            C=CCC#CCO           [C]#CCC=C + [CH2]O           119.4
methylthio       CSCC#CCO            [C]#CCSC + [CH2]O            119.5
mercapto         OCC#CCS             [CH2]O + [C]#CCS             119.6
formyl           O=CCC#CCO           [C]#CCC=O + [CH2]O           119.7
ethynyl          C#CCC#CCO           [C]#CCC#C + [CH2]O           119.8
acetyl           CC(=O)CC#CCO        [C]#CCC(C)=O + [CH2]O        119.8
carbamoyl        NC(=O)CC#CCO        [C]#CCC(N)=O + [CH2]O        119.9
acetamido        CC(=O)NCC#CCO       [C]#CCNC(C)=O + [CH2]O       120.0
benzyl           OCC#CCCc1ccccc1     [CH2]O + [C]#CCCc1ccccc1     120.1
acetoxy          CC(=O)OCC#CCO       [C]#CCOC(C)=O + [CH2]O       120.3
methoxycarbonyl  COC(=O)CC#CCO       [C]#CCC(=O)OC + [CH2]O       120.3
chloro           OCC#CCCl            [CH2]O + [C]#CCCl            120.3
fluoro           OCC#CCF             [CH2]O + [C]#CCF             120.3
carboxy          O=C(O)CC#CCO        [C]#CCC(=O)O + [CH2]O        120.4
bromo            OCC#CCBr            [CH2]O + [C]#CCBr            120.4
trifluoromethyl  OCC#CCC(F)(F)F      [CH2]O + [C]#CCC(F)(F)F      120.4
cyano            N#CCC#CCO           [C]#CCC#N + [CH2]O           120.5
methylsulfonyl   CS(=O)(=O)CC#CCO    [C]#CCS(C)(=O)=O + [CH2]O    120.9
nitro            O=[N+]([O-])CC#CCO  [C]#CC[N+](=O)[O-] + [CH2]O  121.2

substituent     molecule                      product                                 bond dissociation enthalpy (kcal/mol)
benzyl          CC(CCc1ccccc1)OC(=O)CCCO      [CH2]C(CCc1ccccc1)OC(=O)CCCO + [H]      102.9
H               CC(C)OC(=O)CCCO               [CH2]C(C)OC(=O)CCCO + [H]               103.0
mercapto        CC(CS)OC(=O)CCCO              [CH2]C(CS)OC(=O)CCCO + [H]              103.3
4-cyanophenyl   CC(Cc1ccc(C#N)cc1)OC(=O)CCCO  [CH2]C(Cc1ccc(C#N)cc1)OC(=O)CCCO + [H]  103.3
methylthio      CSCC(C)OC(=O)CCCO             [CH2]C(CSC)OC(=O)CCCO + [H]             103.5
difluoromethyl  CC(CC(F)F)OC(=O)CCCO          [CH2]C(CC(F)F)OC(=O)CCCO + [H]          103.5
phenoxy         CC(COc1ccccc1)OC(=O)CCCO      [CH2]C(COc1ccccc1)OC(=O)CCCO + [H]      103.6

substituent      molecule              product                        bond dissociation enthalpy (kcal/mol)
4-cyanophenyl    CP(C)PCc1ccc(C#N)cc1  CP(C)P[CH]c1ccc(C#N)cc1 + [H]  85.7
dihydroxyboryl   CP(C)PCB(O)O          CP(C)P[CH]B(O)O + [H]          89.3
methylsulfonyl   CP(C)PCS(C)(=O)=O     CP(C)P[CH]S(C)(=O)=O + [H]     94.5
cyanomethyl      CP(C)PCCC#N           CP(C)P[CH]CC#N + [H]           95.6
trifluoromethyl  CP(C)PCC(F)(F)F       CP(C)P[CH]C(F)(F)F + [H]       95.9
H                CPP(C)C               [CH2]PP(C)C + [H]              96.5